# Computed enthalpies of isomers of C17H22N4OS (gas phase, 298.15 K, ±0.3 kcal/mol)

| isomer | ΔH relative to the lowest isomer listed (kcal/mol) |
| --- | --- |
| CO[C@]12SC[C@H](C)C[C@@H]1CCC[C@]2(C#N)/C=C\c1cncnn1 | 6.2 |
| CO[C@]12SC[C@H](C)C[C@@H]1CCC[C@]2(C#N)/C=C/c1cncnn1 | 0.0 |
| CO[C@]12SC[C@H](C)C[C@H]1CCC[C@@]2(C#N)/C=C\c1cncnn1 | 2.8 |
| CO[C@]12SC[C@H](C)C[C@H]1CCC[C@]2(C#N)/C=C/c1cncnn1 | 2.1 |